Computed addition of methanol to the carbonyl group with CO by substituent (gas phase, 298.15 K, machine-learned potential, ±0.03 eV)

substituent: molecule, product, reaction enthalpy (eV)
H: COc1ccc(CC=O)cc1, COc1ccc(CC(O)OC)cc1, -0.583
carboxy: COc1ccc(CC(=O)C(=O)O)cc1, COc1ccc(CC(O)(OC)C(=O)O)cc1, -0.515
oxiranyl: COc1ccc(CC(=O)C2CO2)cc1, COc1ccc(CC(O)(OC)C2CO2)cc1, -0.498
fluoromethyl: COc1ccc(CC(=O)CF)cc1, COc1ccc(CC(O)(CF)OC)cc1, -0.466
hydroxymethyl: COc1ccc(CC(=O)CO)cc1, COc1ccc(CC(O)(CO)OC)cc1, -0.446
vinyl: C=CC(=O)Cc1ccc(OC)cc1, C=CC(O)(Cc1ccc(OC)cc1)OC, -0.306
cyclopropyl: COc1ccc(CC(=O)C2CC2)cc1, COc1ccc(CC(O)(OC)C2CC2)cc1, -0.275